Vibrations, computed (isolated molecules, harmonic):

CN(c1ccc2c(c1)CCCC2)[C@@]1(NC(=O)n2ncnn2)C[C@@H]1N, C16H21N7O

Frequencies (harmonic, cm-1): 14, 32, 39, 53, 76, 95, 110, 118, 139, 150, 170, 185, 190, 223, 238, 266, 286, 300, 311, 336, 345, 347, 377, 435, 446, 451, 470, 474, 506, 510, 533, 572, 585, 605, 628, 682, 694, 716, 718, 749, 762, 794, 817, 822, 837, 857, 868, 882, 896, 900, 916, 925, 960, 964, 968, 1008, 1009, 1012, 1032, 1040, 1071, 1088, 1107, 1110, 1135, 1138, 1152, 1155, 1159, 1182, 1186, 1189, 1204, 1208, 1228, 1238, 1272, 1279, 1281, 1284, 1297, 1306, 1317, 1320, 1330, 1355, 1370, 1372, 1376, 1382, 1392, 1421, 1458, 1473, 1480, 1488, 1491, 1492, 1496, 1497, 1506, 1528, 1545, 1551, 1619, 1652, 1663, 1839, 3009, 3012, 3015, 3023, 3029, 3067, 3069, 3083, 3085, 3091, 3119, 3149, 3160, 3164, 3200, 3214, 3253, 3297, 3518, 3598, 3608
Zero-point energy: 234.3 kcal/mol
Entropy at 298.15 K (vibrations below 60 cm^-1 counted as 60): 628.4 J/(mol K)
Rotational constants (GHz): 0.381, 0.134, 0.116

CN(c1ccc2c(c1)CCO2)[C@@]1(OC(=O)c2cnns2)CCNC1, C16H18N4O3S

Frequencies (harmonic, cm-1): 13, 29, 34, 50, 54, 74, 104, 118, 132, 163, 184, 190, 196, 213, 217, 230, 256, 288, 310, 326, 383, 393, 421, 432, 437, 486, 492, 505, 547, 579, 590, 622, 630, 640, 662, 680, 709, 731, 754, 770, 774, 803, 830, 842, 859, 869, 877, 896, 899, 904, 909, 941, 959, 963, 970, 972, 1024, 1027, 1051, 1084, 1097, 1116, 1119, 1122, 1130, 1145, 1150, 1157, 1192, 1208, 1212, 1234, 1246, 1255, 1260, 1275, 1290, 1301, 1313, 1315, 1325, 1332, 1338, 1352, 1359, 1396, 1397, 1459, 1465, 1483, 1488, 1492, 1499, 1501, 1510, 1518, 1524, 1530, 1534, 1645, 1659, 1760, 3011, 3046, 3049, 3052, 3065, 3088, 3099, 3111, 3123, 3134, 3140, 3142, 3147, 3192, 3204, 3215, 3256, 3525
Zero-point energy: 209.3 kcal/mol
Entropy at 298.15 K (vibrations below 60 cm^-1 counted as 60): 628.6 J/(mol K)
Rotational constants (GHz): 0.281, 0.174, 0.121

CN(c1ccc2c(c1)CCS2)[Si](C)(C)C, C12H19NSSi

Frequencies (harmonic, cm-1): 23, 44, 66, 112, 113, 128, 139, 157, 179, 204, 215, 226, 238, 245, 262, 276, 290, 342, 367, 414, 431, 441, 478, 558, 590, 626, 645, 681, 690, 695, 696, 723, 730, 772, 778, 802, 822, 858, 863, 869, 878, 885, 944, 946, 996, 1009, 1065, 1119, 1147, 1150, 1174, 1193, 1203, 1221, 1289, 1292, 1294, 1295, 1300, 1311, 1325, 1350, 1456, 1459, 1461, 1463, 1466, 1471, 1474, 1475, 1480, 1490, 1505, 1514, 1532, 1608, 1653, 2999, 3026, 3028, 3028, 3029, 3060, 3064, 3093, 3104, 3105, 3108, 3119, 3119, 3126, 3135, 3149, 3188, 3197, 3220
Zero-point energy: 178.1 kcal/mol
Entropy at 298.15 K (vibrations below 60 cm^-1 counted as 60): 552.0 J/(mol K)
Rotational constants (GHz): 1.064, 0.256, 0.223

CN(c1ccc2c(c1)SCCC2)C1CCCCC1, C16H23NS

Frequencies (harmonic, cm-1): 18, 29, 56, 72, 106, 156, 164, 182, 213, 238, 273, 306, 311, 323, 342, 352, 384, 409, 427, 435, 445, 471, 494, 513, 543, 587, 614, 694, 704, 719, 748, 800, 802, 817, 850, 860, 863, 875, 906, 912, 915, 937, 950, 962, 979, 1033, 1049, 1052, 1066, 1074, 1088, 1090, 1122, 1130, 1151, 1156, 1171, 1182, 1199, 1215, 1230, 1238, 1270, 1278, 1293, 1296, 1302, 1319, 1327, 1333, 1344, 1371, 1375, 1381, 1383, 1384, 1386, 1388, 1428, 1435, 1463, 1476, 1486, 1488, 1490, 1494, 1495, 1497, 1504, 1513, 1528, 1541, 1598, 1651, 2980, 3012, 3016, 3018, 3022, 3024, 3030, 3038, 3049, 3068, 3070, 3074, 3076, 3079, 3080, 3089, 3091, 3094, 3111, 3144, 3161, 3203, 3204
Zero-point energy: 227.7 kcal/mol
Entropy at 298.15 K (vibrations below 60 cm^-1 counted as 60): 540.3 J/(mol K)
Rotational constants (GHz): 1.003, 0.167, 0.159

CN(c1ccc2c(ccc3nccnc32)c1)[C@@H]1CNCCCSC1, C19H22N4S

Frequencies (harmonic, cm-1): 14, 30, 40, 72, 103, 124, 145, 159, 170, 171, 209, 218, 235, 247, 258, 294, 305, 327, 339, 343, 378, 412, 424, 436, 462, 472, 493, 520, 524, 556, 558, 570, 587, 618, 649, 657, 667, 714, 718, 736, 741, 774, 803, 806, 832, 847, 861, 872, 880, 884, 895, 906, 930, 933, 983, 986, 989, 993, 994, 1031, 1048, 1072, 1078, 1090, 1110, 1127, 1146, 1151, 1168, 1178, 1191, 1202, 1209, 1221, 1232, 1244, 1263, 1272, 1286, 1296, 1299, 1307, 1316, 1326, 1343, 1362, 1379, 1389, 1398, 1404, 1408, 1422, 1432, 1441, 1454, 1466, 1471, 1482, 1492, 1500, 1501, 1513, 1514, 1522, 1531, 1555, 1590, 1618, 1642, 1667, 2960, 2979, 3019, 3039, 3052, 3057, 3059, 3084, 3087, 3089, 3106, 3109, 3122, 3156, 3166, 3176, 3184, 3193, 3206, 3207, 3214, 3558
Zero-point energy: 241.7 kcal/mol
Entropy at 298.15 K (vibrations below 60 cm^-1 counted as 60): 604.7 J/(mol K)
Rotational constants (GHz): 0.722, 0.084, 0.079

CN(c1ccc2ccccc2c1)c1cc([Si](C)(C)C)ncn1, C18H21N3Si

Frequencies (harmonic, cm-1): 18, 25, 35, 46, 60, 86, 105, 127, 139, 147, 164, 173, 175, 188, 190, 192, 197, 242, 252, 272, 309, 324, 343, 378, 410, 437, 451, 478, 503, 526, 563, 573, 620, 631, 635, 679, 679, 704, 710, 719, 759, 761, 768, 772, 778, 783, 798, 831, 856, 865, 868, 872, 882, 884, 902, 943, 970, 980, 985, 997, 997, 997, 1038, 1101, 1137, 1150, 1152, 1159, 1171, 1173, 1212, 1236, 1255, 1277, 1284, 1286, 1288, 1293, 1327, 1373, 1378, 1403, 1418, 1430, 1456, 1460, 1462, 1463, 1467, 1470, 1475, 1479, 1488, 1502, 1508, 1531, 1549, 1559, 1615, 1622, 1646, 1679, 3025, 3029, 3030, 3040, 3108, 3109, 3112, 3113, 3120, 3121, 3122, 3161, 3172, 3175, 3177, 3178, 3180, 3194, 3199, 3207, 3210
Zero-point energy: 219.4 kcal/mol
Entropy at 298.15 K (vibrations below 60 cm^-1 counted as 60): 648.7 J/(mol K)
Rotational constants (GHz): 0.447, 0.139, 0.117